Computed proton affinities (gas phase, 298.15 K, ±0.6 kcal/mol)

**Cc1[nH]cc(N(N)C(C)(C)C)c1C#N**

ion formed: atom; proton affinity (kcal/mol)
- Cc1[nH]cc(N([NH3+])C(C)(C)C)c1C#N: N; 225.6
- Cc1[nH]cc(N(N)C(C)(C)C)c1C#[NH+]: N; 213.7

**C=CCCCCC(=O)O**

- C=CCCCCC(O)=[OH+]: O; 200.4

**C=CC(OC(=O)CC1CO1)C1CCC1**

- C=CC(OC(=[OH+])CC1CO1)C1CCC1: O; 212.8
- C=CC([OH+]C(=O)CC1CO1)C1CCC1: O; 199.8

**CSC=CC(C=O)C(C)(C)C**

- CSC=CC(C=[OH+])C(C)(C)C: O; 205.8
- C[SH+]C=CC(C=O)C(C)(C)C: S; 201.1